Reaction enthalpies from bond strengths, computed (isolated molecules, 298.15 K, bond dissociation enthalpies in kcal/mol, ±0.4 kcal/mol)

CCOCBr + F (hydrogen fluoride) → FCCOCBr + [H][H] (hydrogen): ΔH 22.5 kcal/mol
  broken: C-H in CCOCBr 102.8, F-H in F (hydrogen fluoride) 136.3
  formed: C-F in FCCOCBr 112.5, H-H in [H][H] (hydrogen) 104.1